## Computed vibrations of N#CCC[C@H](Cl)Br, C4H5BrClN (isolated molecules, harmonic)

Frequencies (harmonic, cm-1): 45, 80, 188, 215, 227, 307, 362, 394, 563, 648, 745, 837, 878, 1008, 1040, 1108, 1200, 1212, 1251, 1324, 1366, 1388, 1479, 1483, 2298, 3069, 3078, 3121, 3130, 3147
Zero-point energy: 222.5 kJ/mol
Entropy at 298.15 K (vibrations below 60 cm^-1 counted as 60): 382.6 J/(mol K)
Rotational constants (GHz): 2.237, 0.764, 0.654